# Enthalpies of isomers (computed, isolated molecules, 298.15 K)

## C11H13NO3 (±1 kJ/mol)

isomer: enthalpy above the lowest of these (kJ/mol)
O=[N+]([O-])[C@@H]1CO[C@@H](Cc2ccccc2)C1: 0
O=[N+]([O-])[C@@H]1CO[C@H](Cc2ccccc2)C1: 1

## C4H6F3NO2S (±0.9 kJ/mol)

C[S@@](=O)[C@@H]1N[C@H]1OC(F)(F)F: 0
C[S@@](=O)[C@H]1N[C@@H]1OC(F)(F)F: 2
C[S@@](=O)[C@@H]1N[C@@H]1OC(F)(F)F: 16
C[S@@](=O)[C@H]1N[C@H]1OC(F)(F)F: 19

## C6H8ClF3S (±0.9 kJ/mol)

FC(F)(F)[C@@H]1CSCC[C@@H]1Cl: 0
FC(F)(F)[C@@H]1CSCC[C@H]1Cl: 6

## C12H12N6O2S (±4 kJ/mol)

CC(=O)N[C@@H]1CNc2ccc(SC(=O)n3cnnc3)nc21: 0
CSc1nc(/N=C/c2cccnc2N)nc(C)c1[N+](=O)[O-]: 220
CNc1ccnnc1C#C[C@@H](c1ccncn1)S(N)(=O)=O: 254

## C11H16F4N4O (±1.3 kJ/mol)

CC(C)(CC(F)F)[C@@H](N)C(F)(F)c1nc[nH]c1/C=N\O: 0
CC(C)(CC(F)F)[C@@H](N)C(F)(F)c1nc[nH]c1/C=N/O: 9

## C10H18O2 (±2 kJ/mol)

CC[C@@H]1C[C@H](C(C)(C)C)OC1=O: 0
C=C(C)CC(=O)OCC(C)(C)C: 68
C1CC[C@@H]2OCCCO[C@H]2CC1: 151
C=C[C@@H](O/C=C/COC)C(C)C: 273